Heats of reaction (calculated, gas phase, 298.15 K, ±0.02 eV):

reaction: type; reaction enthalpy (eV)
O=C(CO)C(O)F + methane (C) → ethanol (CCO) + O=CC(O)F: exchange of groups with methane; 0.452
O=C(CO)C(O)F + methanol (CO) → COC(O)(CO)C(O)F: addition of methanol to the carbonyl group; -0.474
O=C(CO)C(O)F + methylamine (CN) → CN=C(CO)C(O)F + water (O): imine formation with methylamine; -0.099
O=C(CO)C(O)F + methane (C) → CC(=O)C(O)F + methanol (CO): exchange of groups with methane; 0.187
O=C(CO)C(O)F + hydroxylamine (NO) → OCC(=NO)C(O)F + water (O): oxime formation; -0.433
O=C(CO)C(O)F + chlorine (ClCl) → O=C(CO)C(O)(F)Cl + hydrogen chloride (Cl): chlorination of a saturated carbon; -1.294
O=C(CO)C(O)F → O=C(F)C(=O)CO + hydrogen ([H][H]): loss of hydrogen from the alcohol; 0.641
O=C(CO)C(O)F + hydrogen cyanide (C#N) → N#CC(O)(CO)C(O)F: addition of hydrogen cyanide to the carbonyl group; -0.511
O=C(CO)C(O)S → O=CC(=O)C(O)S + hydrogen ([H][H]): loss of hydrogen from the alcohol; 1.049
O=C(CO)C(O)S + methanol (CO) → COC(O)(CO)C(O)S: addition of methanol to the carbonyl group; -0.456
O=C(CO)C(O)S → O=C(S)C(=O)CO + hydrogen ([H][H]): loss of hydrogen from the alcohol; 0.581
O=C(CO)C(O)S + chlorine (ClCl) → O=C(CO)C(O)(S)Cl + hydrogen chloride (Cl): chlorination of a saturated carbon; -1.218
O=C(CO)C(O)S + hydroxylamine (NO) → OCC(=NO)C(O)S + water (O): oxime formation; -0.351
O=C(CO)C(O)S + methane (C) → CC(=O)CO + OCS: exchange of groups with methane; 0.157
O=C(CO)C(O)S + water (O) → OCC(O)(O)C(O)S: hydration of the carbonyl group; -0.365
O=C(CO)C(O)[N+](=O)[O-] + methane (C) → CC(O)[N+](=O)[O-] + O=CCO: exchange of groups with methane; 0.133
O=C(CO)C(O)[N+](=O)[O-] → O=CC(=O)C(O)[N+](=O)[O-] + hydrogen ([H][H]): loss of hydrogen from the alcohol; 1.167
O=C(CO)C(O)[N+](=O)[O-] + hydrogen ([H][H]) → O=[N+]([O-])C(O)C(O)CO: hydrogenation of the C=O bond; -0.868
O=C(CO)C(O)[N+](=O)[O-] + hydrogen cyanide (C#N) → N#CC(O)(CO)C(O)[N+](=O)[O-]: addition of hydrogen cyanide to the carbonyl group; -0.461
O=C(CO)C(O)[N+](=O)[O-] + methanol (CO) → COC(O)(CO)C(O)[N+](=O)[O-]: addition of methanol to the carbonyl group; -0.554
O=C(CO)C(O)[N+](=O)[O-] + chlorine (ClCl) → O=C(C(O)Cl)C(O)[N+](=O)[O-] + hydrogen chloride (Cl): chlorination of a saturated carbon; -1.291
O=C(CO)C(O)[N+](=O)[O-] + 3 hydrogen ([H][H]) → NC(O)C(=O)CO + 2 water (O): reduction of the nitro group with hydrogen; -4.833
O=C(CO)C(O)[N+](=O)[O-] + methylamine (CN) → CN=C(CO)C(O)[N+](=O)[O-] + water (O): imine formation with methylamine; -0.094
O=C(CO)C(O)[SiH3] + chlorine (ClCl) → O=C(C(O)[SiH3])C(O)Cl + hydrogen chloride (Cl): chlorination of a saturated carbon; -1.340
O=C(CO)C(O)[SiH3] + hydrogen ([H][H]) → OCC(O)C(O)[SiH3]: hydrogenation of the C=O bond; -0.581
O=C(CO)C(O)[SiH3] + hydrogen cyanide (C#N) → N#CC(O)(CO)C(O)[SiH3]: addition of hydrogen cyanide to the carbonyl group; -0.343
O=C(CO)C(O)[SiH3] → O=C([SiH3])C(=O)CO + hydrogen ([H][H]): loss of hydrogen from the alcohol; 1.081
O=C(CO)C(O)[SiH3] → O=CC(=O)C(O)[SiH3] + hydrogen ([H][H]): loss of hydrogen from the alcohol; 1.036
O=C(CO)C(O)[SiH3] + chlorine (ClCl) → O=C(CO)C(O)([SiH3])Cl + hydrogen chloride (Cl): chlorination of a saturated carbon; -1.309
O=C(CO)C(O)[SiH3] + methane (C) → CC(O)[SiH3] + O=CCO: exchange of groups with methane; 0.541
O=C(CO)C(O)[SiH3] + methane (C) → CC(=O)CO + OC[SiH3]: exchange of groups with methane; 0.300
O=C(CO)C(O)c1ccc(Cl)cc1 + methanol (CO) → COC(O)(CO)C(O)c1ccc(Cl)cc1: addition of methanol to the carbonyl group; -0.462
O=C(CO)C(O)c1ccc(Cl)cc1 + hydroxylamine (NO) → OCC(=NO)C(O)c1ccc(Cl)cc1 + water (O): oxime formation; -0.341
O=C(CO)C(O)c1ccc(Cl)cc1 + methylamine (CN) → CN=C(CO)C(O)c1ccc(Cl)cc1 + water (O): imine formation with methylamine; -0.010
O=C(CO)C(O)c1ccc(Cl)cc1 + methane (C) → CC(=O)CO + OCc1ccc(Cl)cc1: exchange of groups with methane; 0.263
O=C(CO)C(O)c1ccc(Cl)cc1 + chlorine (ClCl) → O=C(CO)C(O)c1ccc(Cl)cc1Cl + hydrogen chloride (Cl): chlorination of the aromatic ring; -1.239
O=C(CO)C(O)c1ccc(Cl)cc1 → O=C(CO)C(=O)c1ccc(Cl)cc1 + hydrogen ([H][H]): loss of hydrogen from the alcohol; 0.828
O=C(CO)C(O)c1ccc(Cl)cc1 + chlorine (ClCl) → O=C(CO)C(O)(Cl)c1ccc(Cl)cc1 + hydrogen chloride (Cl): chlorination of a saturated carbon; -1.347
O=C(CO)C(O)c1ccc(Cl)cc1 + nitric acid (O[N+](=O)[O-]) → O=C(CO)C(O)c1ccc(Cl)cc1[N+](=O)[O-] + water (O): nitration of the aromatic ring with nitric acid; -1.131
O=C(CO)C(O)c1ccc([N+](=O)[O-])cc1 + nitric acid (O[N+](=O)[O-]) → O=C(CO)C(O)c1ccc([N+](=O)[O-])c([N+](=O)[O-])c1 + water (O): nitration of the aromatic ring with nitric acid; -0.786
O=C(CO)C(O)c1ccc([N+](=O)[O-])cc1 + methane (C) → CC(O)c1ccc([N+](=O)[O-])cc1 + O=CCO: exchange of groups with methane; 0.355
O=C(CO)C(O)c1ccc([N+](=O)[O-])cc1 → O=C(CO)C(=O)c1ccc([N+](=O)[O-])cc1 + hydrogen ([H][H]): loss of hydrogen from the alcohol; 0.885
O=C(CO)C(O)c1ccc([N+](=O)[O-])cc1 + nitric acid (O[N+](=O)[O-]) → O=C(CO)C(O)c1ccc([N+](=O)[O-])cc1[N+](=O)[O-] + water (O): nitration of the aromatic ring with nitric acid; -1.069
O=C(CO)C(O)c1ccc([N+](=O)[O-])cc1 + methanol (CO) → COC(O)(CO)C(O)c1ccc([N+](=O)[O-])cc1: addition of methanol to the carbonyl group; -0.418
O=C(CO)C(O)c1ccc([N+](=O)[O-])cc1 + chlorine (ClCl) → O=C(CO)C(O)(Cl)c1ccc([N+](=O)[O-])cc1 + hydrogen chloride (Cl): chlorination of a saturated carbon; -1.324
O=C(CO)C(O)c1ccc([N+](=O)[O-])cc1 + hydroxylamine (NO) → O=[N+]([O-])c1ccc(C(O)C(CO)=NO)cc1 + water (O): oxime formation; -0.356
O=C(CO)C(O)c1ccc([N+](=O)[O-])cc1 + methylamine (CN) → CN=C(CO)C(O)c1ccc([N+](=O)[O-])cc1 + water (O): imine formation with methylamine; -0.027
O=C(CO)C(O)c1ccco1 → O=C(CO)C(=O)c1ccco1 + hydrogen ([H][H]): loss of hydrogen from the alcohol; 0.777
O=C(CO)C(O)c1ccco1 + chlorine (ClCl) → O=C(CO)C(O)c1ccc(Cl)o1 + hydrogen chloride (Cl): chlorination of the aromatic ring; -1.134
O=C(CO)C(O)c1ccco1 → O=CC(=O)C(O)c1ccco1 + hydrogen ([H][H]): loss of hydrogen from the alcohol; 1.089
O=C(CO)C(O)c1ccco1 + nitric acid (O[N+](=O)[O-]) → O=C(CO)C(O)c1ccc([N+](=O)[O-])o1 + water (O): nitration of the aromatic ring with nitric acid; -1.073
O=C(CO)C(O)c1ccco1 + water (O) → OCC(O)(O)C(O)c1ccco1: hydration of the carbonyl group; -0.341
O=C(CO)C(O)c1ccco1 + hydrogen cyanide (C#N) → N#CC(O)(CO)C(O)c1ccco1: addition of hydrogen cyanide to the carbonyl group; -0.489
O=C(CO)C(O)c1ccco1 + methanol (CO) → COC(O)(CO)C(O)c1ccco1: addition of methanol to the carbonyl group; -0.396
O=C(CO)C(O)c1ccco1 + hydrogen ([H][H]) → OCC(O)C(O)c1ccco1: hydrogenation of the C=O bond; -0.731
C=C(C)C(Br)CO + chlorine (ClCl) → C=C(CCl)C(Br)CO + hydrogen chloride (Cl): chlorination of a saturated carbon; -1.187
C=C(C)C(Br)CO + hydrogen bromide (Br) → CC(C)(Br)C(Br)CO: addition of hydrogen bromide to the C=C bond; -0.758
C=C(C)C(Br)CO → C=C(C)C(Br)C=O + hydrogen ([H][H]): loss of hydrogen from the alcohol; 0.902
C=C(C)C(Br)CO + hydrogen bromide (Br) → CC(CBr)C(Br)CO: addition of hydrogen bromide to the C=C bond; -0.657
C=C(C)C(Br)CO + chlorine (ClCl) → C=C(C)C(Br)C(O)Cl + hydrogen chloride (Cl): chlorination of a saturated carbon; -1.346
C=C(C)C(Br)CO → C=C(C)C(=C)Br + water (O): loss of water; 0.437
C=C(C)C(Br)CO + hydrogen ([H][H]) → CC(C)C(Br)CO: hydrogenation of the C=C bond; -1.244
C=C(C)C(Br)CO + ammonia (N) → C=C(C)C(N)CO + hydrogen bromide (Br): exchange of bromine for amino; 0.187
CC#CC(Br)CO + hydrogen ([H][H]) → CC=CC(Br)CO: hydrogenation of the C#C bond to C=C; -1.769
CC#CC(Br)CO + methane (C) → propyne (C#CC) + CC(Br)CO: exchange of groups with methane; 0.125
CC#CC(Br)CO + chlorine (ClCl) → CC#CC(Br)C(O)Cl + hydrogen chloride (Cl): chlorination of a saturated carbon; -1.356
CC#CC(Br)CO → CC#CC(Br)C=O + hydrogen ([H][H]): loss of hydrogen from the alcohol; 0.931
CC#CC(Br)CO + chlorine (ClCl) → CC#CC(Cl)(Br)CO + hydrogen chloride (Cl): chlorination of a saturated carbon; -1.042
CC#CC(Br)CO → CC#CC=CO + hydrogen bromide (Br): loss of hydrogen bromide; 0.300
CC#CC(Br)CO + methane (C) → CC#CC + OCCBr: exchange of groups with methane; 0.102
CC#CC(Br)CO + ammonia (N) → CC#CC(N)CO + hydrogen bromide (Br): exchange of bromine for amino; 0.101
COc1ccc(C(Br)CO)cc1 + methane (C) → COc1ccc(C)cc1 + OCCBr: exchange of groups with methane; 0.235
COc1ccc(C(Br)CO)cc1 + chlorine (ClCl) → COc1ccc(C(Br)C(O)Cl)cc1 + hydrogen chloride (Cl): chlorination of a saturated carbon; -1.355
COc1ccc(C(Br)CO)cc1 + nitric acid (O[N+](=O)[O-]) → COc1ccc(C(Br)CO)cc1[N+](=O)[O-] + water (O): nitration of the aromatic ring with nitric acid; -1.036
COc1ccc(C(Br)CO)cc1 + chlorine (ClCl) → COc1ccc(C(Br)CO)cc1Cl + hydrogen chloride (Cl): chlorination of the aromatic ring; -1.185
COc1ccc(C(Br)CO)cc1 → C=C(Br)c1ccc(OC)cc1 + water (O): loss of water; 0.416
COc1ccc(C(Br)CO)cc1 → COc1ccc(C(Br)C=O)cc1 + hydrogen ([H][H]): loss of hydrogen from the alcohol; 0.907
COc1ccc(C(Br)CO)cc1 + ammonia (N) → COc1ccc(C(N)CO)cc1 + hydrogen bromide (Br): exchange of bromine for amino; 0.189
COc1ccc(C(Br)CO)cc1 + methane (C) → ethanol (CCO) + COc1ccc(CBr)cc1: exchange of groups with methane; 0.272
C[Si](C)(C)C(Br)CO → C[Si](C)(C)C=CO + hydrogen bromide (Br): loss of hydrogen bromide; 0.505
C[Si](C)(C)C(Br)CO → C=C(Br)[Si](C)(C)C + water (O): loss of water; 0.378
C[Si](C)(C)C(Br)CO → C[Si](C)(C)C(Br)C=O + hydrogen ([H][H]): loss of hydrogen from the alcohol; 0.769
C[Si](C)(C)C(Br)CO + chlorine (ClCl) → C[Si](C)(CCl)C(Br)CO + hydrogen chloride (Cl): chlorination of a saturated carbon; -1.122
C[Si](C)(C)C(Br)CO + hydrogen chloride (Cl) → C[Si](C)(C)C(Cl)CO + hydrogen bromide (Br): exchange of bromine for chlorine; 0.128
C[Si](C)(C)C(Br)CO + methane (C) → CC(Br)[Si](C)(C)C + methanol (CO): exchange of groups with methane; 0.311
C[Si](C)(C)C(Br)CO + methane (C) → ethanol (CCO) + C[Si](C)(C)CBr: exchange of groups with methane; 0.226
C[Si](C)(C)C(Br)CO + chlorine (ClCl) → C[Si](C)(C)C(Cl)(Br)CO + hydrogen chloride (Cl): chlorination of a saturated carbon; -1.228
Cc1ccc(C(Br)CO)cc1 → C=C(Br)c1ccc(C)cc1 + water (O): loss of water; 0.420
Cc1ccc(C(Br)CO)cc1 + hydrogen chloride (Cl) → Cc1ccc(C(Cl)CO)cc1 + hydrogen bromide (Br): exchange of bromine for chlorine; 0.098
Cc1ccc(C(Br)CO)cc1 → Cc1ccc(C(Br)C=O)cc1 + hydrogen ([H][H]): loss of hydrogen from the alcohol; 0.910
Cc1ccc(C(Br)CO)cc1 + ammonia (N) → Cc1ccc(C(N)CO)cc1 + hydrogen bromide (Br): exchange of bromine for amino; 0.182
Cc1ccc(C(Br)CO)cc1 + nitric acid (O[N+](=O)[O-]) → Cc1ccc(C(Br)CO)c([N+](=O)[O-])c1 + water (O): nitration of the aromatic ring with nitric acid; -1.152
Cc1ccc(C(Br)CO)cc1 + nitric acid (O[N+](=O)[O-]) → Cc1ccc(C(Br)CO)cc1[N+](=O)[O-] + water (O): nitration of the aromatic ring with nitric acid; -1.206
Cc1ccc(C(Br)CO)cc1 + chlorine (ClCl) → OCC(Br)c1ccc(CCl)cc1 + hydrogen chloride (Cl): chlorination of a saturated carbon; -1.163
Cc1ccc(C(Br)CO)cc1 + methane (C) → Cc1ccc(C)cc1 + OCCBr: exchange of groups with methane; 0.219